**Computed heats of reaction (isolated molecules, 298.15 K, ±0.6 kcal/mol)**

{"reaction": "OOCC=CB(O)O + hydrogen chloride (Cl) -> OOCCC(Cl)B(O)O", "reaction_enthalpy_kcal_per_mol": -7.9}
{"reaction": "OOCC=CB(O)O + dimethyl sulfide (CSC) -> OCC=CB(O)O + dimethyl sulfoxide (CS(C)=O)", "reaction_enthalpy_kcal_per_mol": -44.9}
{"reaction": "COCC(O)C(O)C=O + methylamine (CN) -> CN=CC(O)C(O)COC + water (O)", "reaction_enthalpy_kcal_per_mol": -6.5}
{"reaction": "COCC(O)C(O)C=O + methane (C) -> CC(O)C(O)C=O + dimethyl ether (COC)", "reaction_enthalpy_kcal_per_mol": 5.6}
{"reaction": "CS(=O)(=O)OCBr + water (O) -> CS(=O)(=O)O + OCBr", "reaction_enthalpy_kcal_per_mol": -2.2}
{"reaction": "CS(=O)(=O)OCBr + ammonia (N) -> NCBr + CS(=O)(=O)O", "reaction_enthalpy_kcal_per_mol": -8.8}
{"reaction": "CCN1CC(N)CC1=O + methane (C) -> ethane (CC) + CN1CC(N)CC1=O", "reaction_enthalpy_kcal_per_mol": 4.3}
{"reaction": "CCN1CC(N)CC1=O + chlorine (ClCl) -> CC(Cl)N1CC(N)CC1=O + hydrogen chloride (Cl)", "reaction_enthalpy_kcal_per_mol": -32.4}
{"reaction": "CNc1[nH]cnc1C + chlorine (ClCl) -> CNc1[nH]cnc1CCl + hydrogen chloride (Cl)", "reaction_enthalpy_kcal_per_mol": -28.0}
{"reaction": "CNc1[nH]cnc1C + nitric acid (O[N+](=O)[O-]) -> CNc1[nH]c([N+](=O)[O-])nc1C + water (O)", "reaction_enthalpy_kcal_per_mol": -28.4}
{"reaction": "C=CCSCC(C)=O + bromine (BrBr) -> CC(=O)CSCC(Br)CBr", "reaction_enthalpy_kcal_per_mol": -27.2}
{"reaction": "C=CCSCC(C)=O + 1,3-butadiene (C=CC=C) -> CC(=O)CSCC1CC=CCC1", "reaction_enthalpy_kcal_per_mol": -38.7}